Geometry (calculated, isolated molecules, Å, at the energy minimum)

42
C12H21ClN6O2
H -1.916 2.244 1.785
H 0.114 -1.390 3.416
H -2.285 -1.258 -1.063
H -2.649 3.216 -0.199
H 3.854 -3.490 0.334
Cl 0.038 2.618 0.575
C -1.641 1.814 0.824
H -3.532 0.073 1.390
C -0.807 2.139 -2.692
H -0.757 -0.015 0.173
H 6.451 -0.756 -1.305
H -0.602 2.991 -2.043
C 1.245 -1.183 1.646
C -2.734 -0.475 0.880
C 5.521 -0.784 -0.749
N 1.879 -0.065 1.292
C -3.141 -0.815 -0.551
H -1.379 2.469 -3.563
C 5.188 -2.223 -0.489
H -0.652 -2.032 1.972
H -3.921 -1.577 -0.526
N 1.953 -2.242 1.291
N -0.716 0.105 2.241
H -4.594 0.727 -0.926
C -0.066 -1.191 2.359
C -2.718 1.554 -1.440
C -3.659 0.365 -1.358
H -3.176 2.305 -2.092
N 3.051 -0.357 0.664
H -2.593 -1.409 1.425
N -2.573 2.214 -0.146
O -1.507 1.117 -2.003
H 4.722 -0.300 -1.306
N 4.027 -2.507 0.201
C 3.042 -1.678 0.703
C -1.420 0.312 0.976
H 1.538 0.882 1.358
O 5.893 -3.143 -0.855
H 0.136 1.713 -3.019
H -3.869 0.039 -2.378
H -1.359 0.233 3.011
H 5.616 -0.239 0.188
SMILES: CO[C@H]1CCC[C@H](NCc2nc(NC(C)=O)n[nH]2)[C@@H](Cl)N1

42
C12H21ClN6O2
C 3.409 -2.686 -0.777
C 2.436 -2.054 1.287
H -0.343 2.163 -0.509
H 0.305 0.494 4.072
C -2.724 1.313 -2.196
C -2.177 1.068 1.311
C -3.291 1.402 -4.645
C 0.904 0.223 3.199
C -0.061 0.029 2.043
C -2.212 1.256 -0.171
N -3.184 0.887 -0.988
H -2.842 1.809 1.757
H -1.153 1.491 -4.717
H 1.114 -1.877 3.661
H -0.725 -0.813 2.291
N -0.837 1.248 1.849
H -0.191 -0.417 -0.041
Cl 1.745 0.878 0.123
O -4.143 1.105 -5.458
C -2.010 2.091 -5.014
H -0.881 1.757 2.718
H 1.555 1.071 2.976
H 0.946 -2.224 -0.085
H 3.282 -0.329 2.179
N 1.122 -1.725 0.773
H -1.921 3.039 -4.489
C 2.851 -1.270 2.519
H 2.388 -3.125 1.518
N -3.502 1.093 -3.316
H 2.614 -2.370 -1.459
O 3.488 -1.859 0.360
H -2.600 0.084 1.539
N -1.543 1.906 -2.182
H 4.357 -2.601 -1.300
C 0.583 -0.415 0.723
H 2.222 -0.819 4.506
H -4.380 0.634 -3.132
H 3.661 -1.836 2.978
H -2.018 2.245 -6.088
N -1.243 1.867 -0.854
H 3.247 -3.733 -0.498
C 1.752 -0.998 3.538
SMILES: CO[C@H]1CCC[C@@H](NCc2nc(NC(C)=O)n[nH]2)[C@@H](Cl)N1

52
C16H30BNO4
N 1.569 2.025 0.160
H -0.006 -1.476 0.875
C -1.189 1.246 1.193
H -0.227 3.184 1.180
C 0.764 -2.008 -1.832
H -0.420 0.554 -2.080
H -2.840 2.940 -0.358
H 1.409 0.290 -0.921
H 0.032 2.854 -1.411
C -1.024 0.998 -1.286
B 3.905 -0.738 -0.344
H 3.428 -1.269 1.806
C -2.109 -1.452 0.810
H -2.236 0.916 1.176
C -1.000 2.512 -1.435
C -0.602 -1.850 -1.114
C 0.346 -3.444 -2.206
H -2.207 -1.079 1.828
C 1.813 -0.193 1.103
O -0.620 0.848 2.436
C -0.471 0.472 0.069
C -1.773 3.188 -0.308
O -2.358 0.521 -1.512
H -1.857 3.176 1.839
O 4.894 -1.661 -0.565
H -1.351 -1.524 -1.836
H -2.180 -2.539 0.861
C 1.087 0.632 0.061
H -1.615 -3.887 -1.150
H -1.006 0.618 4.403
H 4.363 0.106 -2.022
C -1.222 2.769 1.050
H -0.177 -3.465 -3.161
H 1.017 -1.316 -2.634
H 1.327 -0.252 2.069
H -2.965 1.238 -1.320
H 4.940 -2.329 0.118
H -2.457 0.779 3.390
H -2.940 -1.088 0.210
H 2.528 2.018 -0.170
C -1.435 1.138 3.550
H 1.616 2.285 1.140
C -0.760 -1.073 0.193
C -0.652 -3.395 -1.031
H -1.428 2.762 -2.408
H 1.110 -4.217 -2.199
H -1.469 2.207 3.770
C 3.023 -0.755 0.936
H -0.182 -3.742 -0.108
O 3.751 0.234 -1.294
H -1.720 4.272 -0.416
H 1.576 -2.030 -1.105
SMILES: CO[C@H]1CCC[C@H](O)[C@]1([C@@H](N)/C=C\B(O)O)[C@@H](C)C1CCC1